Calculated reaction thermochemistry (isolated molecules, 298.15 K, ±4 kJ/mol)

reaction: ΔH (kJ/mol), ΔG (kJ/mol), log10 K
O=COCC1CO1 + C (methane) -> CC1CO1 (methyloxirane) + COC=O (methyl formate): 12.6, 3.8, -0.7
O=COCC1CO1 + ClCl (chlorine) -> O=COCC1(Cl)CO1 + Cl (hydrogen chloride): -129.0, -125.0, 21.9
O=COCC1CO1 + O (water) -> O=COCC(O)CO: -100.3, -53.1, 9.3
O=COCC1CO1 + O (water) -> O=CO (formic acid) + OCC1CO1 (hydroxymethyloxirane): 7.9, 4.1, -0.7
O=COCC1CO1 + OO (hydrogen peroxide) -> O=C(O)OCC1CO1 + O (water): -339.9, -334.4, 58.6
O=COCC1CO1 + ClCl (chlorine) -> O=COC(Cl)C1CO1 + Cl (hydrogen chloride): -122.5, -120.3, 21.1
COc1ccc2ccc(NC(C)=O)cc2n1 + C (methane) -> CC (ethane) + COc1ccc2ccc(NC=O)cc2n1: 36.1, 35.7, -6.3
COc1ccc2ccc(NC(C)=O)cc2n1 + ClCl (chlorine) -> CC(=O)Nc1ccc2ccc(OCCl)nc2c1 + Cl (hydrogen chloride): -122.7, -119.4, 20.9
COc1ccc2ccc(NC(C)=O)cc2n1 + O (water) -> CC(=O)O (acetic acid) + COc1ccc2ccc(N)cc2n1: 3.7, -1.9, 0.3
COc1ccc2ccc(NC(C)=O)cc2n1 + ClCl (chlorine) -> COc1ccc2c(Cl)cc(NC(C)=O)cc2n1 + Cl (hydrogen chloride): -121.7, -119.5, 20.9
COc1ccc2ccc(NC(C)=O)cc2n1 + O[N+](=O)[O-] (nitric acid) -> COc1nc2cc(NC(C)=O)ccc2cc1[N+](=O)[O-] + O (water): -98.4, -92.4, 16.2
COc1ccc2ccc(NC(C)=O)cc2n1 + O[N+](=O)[O-] (nitric acid) -> COc1ccc2cc([N+](=O)[O-])c(NC(C)=O)cc2n1 + O (water): -125.0, -117.3, 20.6
COc1ccc2ccc(NC(C)=O)cc2n1 + ClCl (chlorine) -> COc1cc(Cl)c2ccc(NC(C)=O)cc2n1 + Cl (hydrogen chloride): -122.0, -119.6, 21.0
COc1ccc2ccc(NC(C)=O)cc2n1 + ClCl (chlorine) -> COc1ccc2ccc(NC(=O)CCl)cc2n1 + Cl (hydrogen chloride): -112.7, -107.3, 18.8